**Geometry (computed, isolated molecules, Å, at the energy minimum)**

28
C11H11NO4S
H -1.9993 0.8978 0.3213
C 1.5126 -0.7201 1.6279
H -0.4353 -3.5775 -0.5633
N 1.1884 3.7904 -1.2973
O 0.2235 -1.8713 3.5422
H 2.0460 1.5644 -2.4550
O 0.6549 4.7124 -0.7002
C -0.5962 -2.5907 -0.1657
H 2.0428 -0.1519 2.3895
H -2.8907 -2.4639 0.2176
O -0.8202 0.1030 2.4587
H 1.3738 -0.1253 0.7318
C -1.1667 -1.4071 -0.8862
C -0.8727 -2.2691 1.2585
C -1.1278 1.0449 -0.2982
H 1.0250 -0.7014 -2.2461
H -1.0615 -3.1342 1.8876
S -0.0469 -1.0999 2.3616
H -1.5883 -1.6895 -1.8492
C 0.5780 2.4591 -1.1814
O 2.1938 3.8926 -1.9857
C 1.1636 1.3976 -1.8580
H -0.9763 3.1623 0.1039
C 0.5839 0.1450 -1.7358
H 2.0371 -1.6483 1.4185
C -0.5548 -0.0431 -0.9474
C -1.9283 -1.9850 0.2561
C -0.5586 2.3087 -0.4056

Structure: CS(=O)(=O)[C@H]1[C@H]2[C@@H](c3ccc([N+](=O)[O-])cc3)[C@H]21

20
C5H11ClN2O
H -1.5676 2.1924 -2.0211
C -0.6215 -2.2692 1.6925
H 0.9042 2.3967 -1.8094
H 1.4885 -0.0115 -1.8152
C 0.3607 1.7081 -1.1596
C 1.2641 0.5130 -0.8855
H 2.2026 0.8431 -0.4474
O 1.1671 0.8137 1.8561
Cl -2.1886 -1.9964 0.7673
H 0.1828 2.2301 -0.2194
C 0.6429 -0.1627 1.3569
H -0.0762 -1.0165 -0.3352
H -1.5426 0.6594 -1.1665
C -0.9575 1.3157 -1.8116
N -0.0076 -1.0997 2.1540
N 0.6831 -0.4627 0.0261
H -0.8979 -2.9050 2.5232
H -0.2606 -0.7410 3.0576
H 0.0115 -2.8032 0.9933
H -0.7873 0.7958 -2.7560

Structure: CCCNC(=O)NCCl